Reaction energies (computed, isolated molecules, 298.15 K, from a machine-learned potential, ±0.6 kcal/mol)

| reaction | reaction enthalpy (kcal/mol) |
| --- | --- |
| O=S(=O)(CBr)NCS + N (ammonia) ⇌ NCS(=O)(=O)NCS + Br (hydrogen bromide) | -1.3 |
| O=S(=O)(CBr)NCS + Cl (hydrogen chloride) ⇌ O=S(=O)(CCl)NCS + Br (hydrogen bromide) | 3.6 |
| O=S(=O)(CBr)NCS + ClCl (chlorine) ⇌ O=S(=O)(CBr)NC(S)Cl + Cl (hydrogen chloride) | -27.9 |
| O=S(=O)(CBr)NCS + ClCl (chlorine) ⇌ O=S(=O)(NCS)C(Cl)Br + Cl (hydrogen chloride) | -22.2 |